Calculated conformers of C1CC[C@H]2N[C@@H]3OC[C@H]3[C@H]2C1 (isolated molecules, atoms numbered as in the SMILES, hydrogens last, ±0.4 kJ/mol)

conformer	shape	energy above the lowest (kJ/mol)
1	N5 on C4 axial; C9 on C10 equatorial	0.00
2	differs in other angles	10.08
3	differs in other angles	15.47
4	differs in other angles	16.20